# Bonds broken and formed (calculated, isolated molecules, 298.15 K, bond dissociation enthalpies in kcal/mol, machine-learned potential, ±0.7 kcal/mol)

NCc1c[nH]c2cc(Cc3ccccc3)ccc12 + water (O) -> hydroxylamine (NO) + Cc1c[nH]c2cc(Cc3ccccc3)ccc12; broken N-C in NCc1c[nH]c2cc(Cc3ccccc3)ccc12 72.7, O-H in water (O) 118.6; formed N-O in hydroxylamine (NO) 63.6, C-H in Cc1c[nH]c2cc(Cc3ccccc3)ccc12 89.2; ΔH 191.3 - 152.8 = 38.5 kcal/mol